# Bonds broken and formed, computed (isolated molecules, 298.15 K, bond dissociation enthalpies in kJ/mol, ±3 kJ/mol)

CC(=O)Nc1[nH]ccc1[Si](C)(C)CNO + [H][H] → C + C[Si](C)(CNO)c1cc[nH]c1NC=O: ΔH -26.2 kJ/mol
  broken: C-C in CC(=O)Nc1[nH]ccc1[Si](C)(C)CNO 379.7, H-H in [H][H] 435.4
  formed: C-H in C 438.0, C-H in C[Si](C)(CNO)c1cc[nH]c1NC=O 403.3